**Conformers (computed, gas phase, atoms numbered as in the SMILES, hydrogens last, ±0.004 eV)**

O[C@H](n1nccn1)[C@]12CCC[C@@H]1CNCC2

conformer: shape | energy above the lowest (eV)
1: H17-O1-C2-N3 99°; O1-C2-N3-N4 138°; O1-C2-C8-C9 -166°; hydrogen bond O1-H···N14 1.73 Å | 0.000
2: H17-O1-C2-N3 59°; O1-C2-N3-N4 -56°; O1-C2-C8-C9 40°; C2 on C8 axial; C9 on C8 equatorial; C11 on C12 equatorial | 0.000
3: H17-O1-C2-N3 49°; O1-C2-N3-N4 -41°; O1-C2-C8-C9 -75°; C2 on C8 axial; C9 on C8 equatorial; C11 on C12 equatorial | 0.110
4: H17-O1-C2-N3 48°; O1-C2-N3-N4 -44°; O1-C2-C8-C9 56° | 0.154

O[C@H](n1nccn1)[C@@]12CCC[C@H]1CNCC2

1: H17-O1-C2-N3 129°; O1-C2-N3-N4 -60°; O1-C2-C8-C9 179°; hydrogen bond O1-H···N14 1.76 Å | 0.000
2: H17-O1-C2-N3 61°; O1-C2-N3-N4 -52°; O1-C2-C8-C9 65°; C2 on C8 axial; C9 on C8 equatorial; C11 on C12 equatorial | 0.064
3: H17-O1-C2-N3 -56°; O1-C2-N3-N4 128°; O1-C2-C8-C9 65°; C2 on C8 axial; C9 on C8 equatorial; C11 on C12 equatorial | 0.116
4: H17-O1-C2-N3 40°; O1-C2-N3-N4 -38°; O1-C2-C8-C9 -160°; C2 on C8 axial; C9 on C8 equatorial; C11 on C12 equatorial; hydrogen bond O1-H···N4 2.19 Å | 0.133

O[C@H](n1nccn1)[C@@]12CCC[C@@H]1CNCC2

1: H17-O1-C2-N3 62°; O1-C2-N3-N4 -50°; O1-C2-C8-C9 51°; C2 on C8 axial; C9 on C8 equatorial; C11 on C12 axial | 0.000
2: H17-O1-C2-N3 50°; O1-C2-N3-N4 138°; O1-C2-C8-C9 -171°; C2 on C8 equatorial; C9 on C8 axial; C11 on C12 equatorial | 0.033
3: H17-O1-C2-N3 56°; O1-C2-N3-N4 129°; O1-C2-C8-C9 63°; C2 on C8 equatorial; C9 on C8 axial; C11 on C12 equatorial | 0.036
4: H17-O1-C2-N3 43°; O1-C2-N3-N4 142°; O1-C2-C8-C9 -170°; C2 on C8 equatorial; C9 on C8 axial; C11 on C12 equatorial; hydrogen bond O1-H···N7 2.23 Å | 0.048
5: H17-O1-C2-N3 42°; O1-C2-N3-N4 -40°; O1-C2-C8-C9 -44°; C2 on C8 equatorial; C9 on C8 axial; C11 on C12 equatorial; hydrogen bond O1-H···N4 2.22 Å | 0.096

O[C@]1(Br)CN[C@H]2CC[C@@H](S)N[C@H]21

1: H13-O1-C2-Br3 -73°; C8-C9-S10-H23 -178° | 0.000
2: H13-O1-C2-Br3 -61°; C8-C9-S10-H23 178°; N5 on C6 axial; S10 on C9 equatorial; C2 on C12 equatorial | 0.005
3: H13-O1-C2-Br3 -60°; C8-C9-S10-H23 -30°; N5 on C6 axial; S10 on C9 equatorial; C2 on C12 equatorial | 0.068
4: H13-O1-C2-Br3 -73°; C8-C9-S10-H23 -34° | 0.071
5: H13-O1-C2-Br3 -74°; C8-C9-S10-H23 49° | 0.080

O[C@]1(Br)CN[C@H]2CC[C@@H](S)N[C@@H]21

1: H13-O1-C2-Br3 -86°; C8-C9-S10-H23 53°; N5 on C6 equatorial; S10 on C9 axial; C2 on C12 equatorial; hydrogen bond O1-H···N11 2.29 Å | 0.000
2: H13-O1-C2-Br3 -89°; C8-C9-S10-H23 -165°; N5 on C6 equatorial; S10 on C9 axial; C2 on C12 equatorial; hydrogen bond O1-H···N11 2.22 Å | 0.002
3: H13-O1-C2-Br3 -89°; C8-C9-S10-H23 -66°; N5 on C6 equatorial; S10 on C9 axial; C2 on C12 equatorial; hydrogen bond O1-H···N11 2.21 Å | 0.044
4: H13-O1-C2-Br3 -85°; C8-C9-S10-H23 -175°; hydrogen bond O1-H···N11 2.14 Å | 0.176
5: H13-O1-C2-Br3 -86°; C8-C9-S10-H23 46°; hydrogen bond O1-H···N11 2.14 Å | 0.196

O[C@]1(Br)CN[C@@H]2CC[C@H](S)N[C@H]21

1: H13-O1-C2-Br3 -71°; C8-C9-S10-H23 -178°; N5 on C6 equatorial; S10 on C9 axial; C2 on C12 equatorial | 0.000
2: H13-O1-C2-Br3 -71°; C8-C9-S10-H23 35°; N5 on C6 equatorial; S10 on C9 axial; C2 on C12 equatorial | 0.046
3: H13-O1-C2-Br3 -49°; C8-C9-S10-H23 -50°; N5 on C6 equatorial; S10 on C9 axial; C2 on C12 equatorial | 0.056
4: H13-O1-C2-Br3 -47°; C8-C9-S10-H23 164°; N5 on C6 equatorial; S10 on C9 axial; C2 on C12 equatorial | 0.061
5: H13-O1-C2-Br3 -48°; C8-C9-S10-H23 74°; N5 on C6 equatorial; S10 on C9 axial; C2 on C12 equatorial | 0.098